**Electron affinities of radicals (calculated, isolated molecules, 298.15 K, from a machine-learned potential, ±2 kJ/mol)**

| radical | anion | electron affinity (kJ/mol) |
| --- | --- | --- |
| O=C[CH]C=NCCO | O=C[CH-]C=NCCO | 261 |
| [O]CCN=CCC=O | O=CCC=NCC[O-] | 232 |
| [NH]C(=O)c1csc(S)n1 | [NH-]C(=O)c1csc(S)n1 | 303 |
| NC(=O)c1csc([S])n1 | NC(=O)c1csc([S-])n1 | 298 |